# Calculated bonds broken and formed (isolated molecules, 298.15 K, bond dissociation enthalpies in kcal/mol, ±0.5 kcal/mol)

COC(C)(C)COC(C)=O + water, O → COC(C)(C)O + methyl acetate, COC(C)=O; broken C-C in COC(C)(C)COC(C)=O 85.0, O-H in water, O 118.6; formed C-O in COC(C)(C)O 100.2, C-H in methyl acetate, COC(C)=O 99.4; ΔH 203.6 - 199.6 = 4.0 kcal/mol

COC(C)(C)Cc1ccccc1 + methane, C → COC(C)(C)C + toluene, Cc1ccccc1; broken C-C in COC(C)(C)Cc1ccccc1 73.0, C-H in methane, C 104.7; formed C-C in COC(C)(C)C 85.4, C-H in toluene, Cc1ccccc1 89.5; ΔH 177.7 - 174.9 = 2.8 kcal/mol

COCC(C)(C)C(F)(F)F + chloromethane, CCl → dimethyl ether, COC + CC(C)(CCl)C(F)(F)F; broken O-C in COCC(C)(C)C(F)(F)F 86.1, C-Cl in chloromethane, CCl 83.6; formed O-C in dimethyl ether, COC 83.5, C-Cl in CC(C)(CCl)C(F)(F)F 84.3; ΔH 169.7 - 167.8 = 1.9 kcal/mol

COCC(C)(C)C1CC1 + hydrogen fluoride, F → fluorocyclopropane, FC1CC1 + COCC(C)C; broken C-C in COCC(C)(C)C1CC1 96.0, F-H in hydrogen fluoride, F 136.3; formed C-F in fluorocyclopropane, FC1CC1 119.8, C-H in COCC(C)C 97.9; ΔH 232.3 - 217.7 = 14.6 kcal/mol